**Effects of one substituent, calculated (isolated molecules, 298.15 K, ±0.5 kcal/mol)**

Bond dissociation enthalpy:

substituent: molecule; product; bond dissociation enthalpy (kcal/mol)
hydroxy: O=C(CCO)OCO; O=[C]OCO + [CH2]CO; 94.7
methoxy: COCOC(=O)CCO; COCO[C]=O + [CH2]CO; 94.8
H: COC(=O)CCO; CO[C]=O + [CH2]CO; 96.2
phenyl: O=C(CCO)OCc1ccccc1; O=[C]OCc1ccccc1 + [CH2]CO; 95.9
methylsulfonyl: CS(=O)(=O)COC(=O)CCO; CS(=O)(=O)CO[C]=O + [CH2]CO; 99.0
carbamoyl: NC(=O)COC(=O)CCO; NC(=O)CO[C]=O + [CH2]CO; 96.9
nitro: O=C(CCO)OC[N+](=O)[O-]; O=[C]OC[N+](=O)[O-] + [CH2]CO; 99.5
cyano: N#CCOC(=O)CCO; N#CCO[C]=O + [CH2]CO; 97.9
carboxy: O=C(O)COC(=O)CCO; O=[C]OCC(=O)O + [CH2]CO; 97.7
isopropyl: CC(C)COC(=O)CCO; CC(C)CO[C]=O + [CH2]CO; 95.9
acetamido: CC(=O)NCOC(=O)CCO; CC(=O)NCO[C]=O + [CH2]CO; 96.5
dimethylamino: CN(C)COC(=O)CCO; CN(C)CO[C]=O + [CH2]CO; 93.9
methylthio: CSCOC(=O)CCO; CSCO[C]=O + [CH2]CO; 95.3
vinyl: C=CCOC(=O)CCO; C=CCO[C]=O + [CH2]CO; 95.9
ethyl: CCCOC(=O)CCO; CCCO[C]=O + [CH2]CO; 95.9
benzyl: O=C(CCO)OCCc1ccccc1; O=[C]OCCc1ccccc1 + [CH2]CO; 96.1
isopropenyl: C=C(C)COC(=O)CCO; C=C(C)CO[C]=O + [CH2]CO; 95.9
acetoxy: CC(=O)OCOC(=O)CCO; CC(=O)OCO[C]=O + [CH2]CO; 96.2
bromo: O=C(CCO)OCBr; O=[C]OCBr + [CH2]CO; 97.1
hydroxymethyl: O=C(CCO)OCCO; O=[C]OCCO + [CH2]CO; 96.1
methyl: CCOC(=O)CCO; CCO[C]=O + [CH2]CO; 95.9
cyclopropyl: O=C(CCO)OCC1CC1; O=[C]OCC1CC1 + [CH2]CO; 95.6
mercapto: O=C(CCO)OCS; O=[C]OCS + [CH2]CO; 96.8
cyanomethyl: N#CCCOC(=O)CCO; N#CCCO[C]=O + [CH2]CO; 97.3
chloro: O=C(CCO)OCCl; O=[C]OCCl + [CH2]CO; 96.8
formyl: O=CCOC(=O)CCO; O=[C]OCC=O + [CH2]CO; 98.1
methoxycarbonyl: COC(=O)COC(=O)CCO; COC(=O)CO[C]=O + [CH2]CO; 98.4
fluoro: O=C(CCO)OCF; O=[C]OCF + [CH2]CO; 96.0
aminomethyl: NCCOC(=O)CCO; NCCO[C]=O + [CH2]CO; 95.7
ethynyl: C#CCOC(=O)CCO; C#CCO[C]=O + [CH2]CO; 96.5
4-aminophenyl: Nc1ccc(COC(=O)CCO)cc1; Nc1ccc(CO[C]=O)cc1 + [CH2]CO; 95.5
acetyl: CC(=O)COC(=O)CCO; CC(=O)CO[C]=O + [CH2]CO; 98.5
trifluoromethyl: O=C(CCO)OCC(F)(F)F; O=[C]OCC(F)(F)F + [CH2]CO; 97.4
tert-butyl: CC(C)(C)COC(=O)CCO; CC(C)(C)CO[C]=O + [CH2]CO; 95.9
amino: NCOC(=O)CCO; NCO[C]=O + [CH2]CO; 94.8

acetamido: C#CCOC(=O)c1cccc(NC(C)=O)c1; C#CCOC(=O)c1[c]c(NC(C)=O)ccc1 + [H]; 115.2
dimethylamino: C#CCOC(=O)c1cccc(N(C)C)c1; C#CCOC(=O)c1[c]c(N(C)C)ccc1 + [H]; 112.5
phenyl: C#CCOC(=O)c1cccc(-c2ccccc2)c1; C#CCOC(=O)c1[c]c(-c2ccccc2)ccc1 + [H]; 113.7
acetyl: C#CCOC(=O)c1cccc(C(C)=O)c1; C#CCOC(=O)c1[c]c(C(C)=O)ccc1 + [H]; 113.1
methylsulfonyl: C#CCOC(=O)c1cccc(S(C)(=O)=O)c1; C#CCOC(=O)c1[c]c(S(C)(=O)=O)ccc1 + [H]; 115.4
aminomethyl: C#CCOC(=O)c1cccc(CN)c1; C#CCOC(=O)c1[c]c(CN)ccc1 + [H]; 113.8
bromo: C#CCOC(=O)c1cccc(Br)c1; C#CCOC(=O)c1[c]c(Br)ccc1 + [H]; 115.3
cyclopropyl: C#CCOC(=O)c1cccc(C2CC2)c1; C#CCOC(=O)c1[c]c(C2CC2)ccc1 + [H]; 113.3
methyl: C#CCOC(=O)c1cccc(C)c1; C#CCOC(=O)c1[c]c(C)ccc1 + [H]; 113.8
H: C#CCOC(=O)c1ccccc1; C#CCOC(=O)c1[c]cccc1 + [H]; 113.9
mercapto: C#CCOC(=O)c1cccc(S)c1; C#CCOC(=O)c1[c]c(S)ccc1 + [H]; 114.0
vinyl: C#CCOC(=O)c1cccc(C=C)c1; C#CCOC(=O)c1[c]c(C=C)ccc1 + [H]; 113.3
isopropyl: C#CCOC(=O)c1cccc(C(C)C)c1; C#CCOC(=O)c1[c]c(C(C)C)ccc1 + [H]; 113.1
cyano: C#CCOC(=O)c1cccc(C#N)c1; C#CCOC(=O)c1[c]c(C#N)ccc1 + [H]; 115.9
carboxy: C#CCOC(=O)c1cccc(C(=O)O)c1; C#CCOC(=O)c1[c]c(C(=O)O)ccc1 + [H]; 115.2
ethynyl: C#CCOC(=O)c1cccc(C#C)c1; C#CCOC(=O)c1[c]c(C#C)ccc1 + [H]; 115.2
methoxycarbonyl: C#CCOC(=O)c1cccc(C(=O)OC)c1; C#CCOC(=O)c1[c]c(C(=O)OC)ccc1 + [H]; 115.0
formyl: C#CCOC(=O)c1cccc(C=O)c1; C#CCOC(=O)c1[c]c(C=O)ccc1 + [H]; 114.7
hydroxymethyl: C#CCOC(=O)c1cccc(CO)c1; C#CCOC(=O)c1[c]c(CO)ccc1 + [H]; 113.9
fluoro: C#CCOC(=O)c1cccc(F)c1; C#CCOC(=O)c1[c]c(F)ccc1 + [H]; 116.6
amino: C#CCOC(=O)c1cccc(N)c1; C#CCOC(=O)c1[c]c(N)ccc1 + [H]; 114.5
ethyl: C#CCOC(=O)c1cccc(CC)c1; C#CCOC(=O)c1[c]c(CC)ccc1 + [H]; 113.7
tert-butyl: C#CCOC(=O)c1cccc(C(C)(C)C)c1; C#CCOC(=O)c1[c]c(C(C)(C)C)ccc1 + [H]; 112.5
carbamoyl: C#CCOC(=O)c1cccc(C(N)=O)c1; C#CCOC(=O)c1[c]c(C(N)=O)ccc1 + [H]; 111.9
acetoxy: C#CCOC(=O)c1cccc(OC(C)=O)c1; C#CCOC(=O)c1[c]c(OC(C)=O)ccc1 + [H]; 115.2
methylthio: C#CCOC(=O)c1cccc(SC)c1; C#CCOC(=O)c1[c]c(SC)ccc1 + [H]; 113.3
methoxy: C#CCOC(=O)c1cccc(OC)c1; C#CCOC(=O)c1[c]c(OC)ccc1 + [H]; 114.0
nitro: C#CCOC(=O)c1cccc([N+](=O)[O-])c1; C#CCOC(=O)c1[c]c([N+](=O)[O-])ccc1 + [H]; 116.9
chloro: C#CCOC(=O)c1cccc(Cl)c1; C#CCOC(=O)c1[c]c(Cl)ccc1 + [H]; 115.7
trifluoromethyl: C#CCOC(=O)c1cccc(C(F)(F)F)c1; C#CCOC(=O)c1[c]c(C(F)(F)F)ccc1 + [H]; 115.4
hydroxy: C#CCOC(=O)c1cccc(O)c1; C#CCOC(=O)c1[c]c(O)ccc1 + [H]; 114.7

Proton affinity:

substituent: molecule; product; proton affinity (kcal/mol)
isopropyl: CC(C)C(O)(C#N)CB(O)O; CC(C)C(O)(C#[NH+])CB(O)O; 196.1
dimethylphosphino: CP(C)C(O)(C#N)CB(O)O; CP(C)C(O)(C#[NH+])CB(O)O; 195.7
4-aminophenyl: N#CC(O)(CB(O)O)c1ccc(N)cc1; [NH+]#CC(O)(CB(O)O)c1ccc(N)cc1; 198.3
H: N#CC(O)CB(O)O; [NH+]#CC(O)CB(O)O; 191.7
dihydroxyboryl: N#CC(O)(CB(O)O)B(O)O; [NH+]#CC(O)(CB(O)O)B(O)O; 197.3
ethyl: CCC(O)(C#N)CB(O)O; CCC(O)(C#[NH+])CB(O)O; 193.0
trifluoromethoxy: N#CC(O)(CB(O)O)OC(F)(F)F; [NH+]#CC(O)(CB(O)O)OC(F)(F)F; 184.2